# Enthalpies of isomers (calculated, isolated molecules, 298.15 K)

## C6H10N2O2 (±1.9 kJ/mol)

| isomer | ΔH relative to the lowest isomer listed (kJ/mol) |
| --- | --- |
| C=C(C)NC(=O)NC(C)=O | 0.0 |
| C=CCNC(=O)CC(N)=O | 43.9 |
| NC(=O)N1CC[C@H](C=O)C1 | 48.5 |
| CC(=O)C/C=N/CC(N)=O | 85.1 |
| CC(C)N[C@H](C#N)C(=O)O | 89.3 |
| CC(=O)[C@H]1CC(=O)N(N)C1 | 128.9 |
| CN(C)C(=C=O)CC(N)=O | 183.9 |
| C#CCNC(=O)NCCO | 224.5 |
| CC(=O)N[C@H]1N[C@@H]1[C@H]1CO1 | 263.6 |
| O=C(C/C=N\O)NC1CC1 | 293.8 |
| CN(C)[C@H]1C=C([N+](=O)[O-])C1 | 540.7 |
| O=[N+]([O-])N1C[C@H]1C1CCC1 | 578.3 |

## C4H7ClO (±0.7 kJ/mol)

| isomer | ΔH relative to the lowest isomer listed (kJ/mol) |
| --- | --- |
| CO/C=C/CCl | 0.0 |
| CO/C=C\CCl | 7.1 |

## C14H10F2 (±3 kJ/mol)

| isomer | ΔH relative to the lowest isomer listed (kJ/mol) |
| --- | --- |
| Fc1ccc(/C=C/c2cccc(F)c2)cc1 | 0.0 |
| Fc1ccc(/C=C/c2ccc(F)cc2)cc1 | 1.4 |
| F/C=C\c1cccc(-c2ccc(F)cc2)c1 | 8.8 |